# Electron affinities of radicals, calculated (gas phase, 298.15 K, ±0.5 kcal/mol)

radical: anion | electron affinity (kcal/mol)
CCc1cc([NH])n[nH]1: CCc1cc([NH-])n[nH]1 | 28.0
[CH2]C(=O)Nc1cc(CC)[nH]n1: [CH2-]C(=O)Nc1cc(CC)[nH]n1 | 39.3
CCc1cc([O])n[nH]1: CCc1cc([O-])n[nH]1 | 43.3
CCc1cc([O])[nH]n1: CCc1cc([O-])[nH]n1 | 49.5
CCC1=CC(N)=N[N]1: CCc1cc(N)n[n-]1 | 49.5
CCC1=CC(OC)=N[N]1: CCc1cc(OC)n[n-]1 | 56.2
CCc1cc([N]C(C)=O)n[nH]1: CCc1cc([N-]C(C)=O)n[nH]1 | 57.6
CCC1=CC(O)=N[N]1: CCc1cc(O)n[n-]1 | 57.8
CCC1=N[N]C(O)=C1: CCc1cc(O)[n-]n1 | 57.8
[CH2]C(=O)Oc1cc(CC)n[nH]1: [CH2-]C(=O)Oc1cc(CC)n[nH]1 | 58.9
[CH2]S(=O)(=O)c1cc(CC)n[nH]1: [CH2-]S(=O)(=O)c1cc(CC)n[nH]1 | 61.1
CCC1=CC(NC(C)=O)=N[N]1: CCc1cc(NC(C)=O)n[n-]1 | 63.4
CCC1=N[N]C(F)=C1: CCc1cc(F)[n-]n1 | 68.1
CCC1=N[N]C(OC(C)=O)=C1: CCc1cc(OC(C)=O)[n-]n1 | 70.1
CCC1=N[N]C(S(C)(=O)=O)=C1: CCc1cc(S(C)(=O)=O)[n-]n1 | 86.1